# Calculated conformers (gas phase, atoms numbered as in the SMILES, hydrogens last, ±0.1 kcal/mol)

## S[C@H]1C=CCC[C@H]1c1ccccc1

{"conformer": "1", "shape": "H14-S1-C2-C3 168°; C6-C7-C8-C9 -157°", "relative_energy_kcal_per_mol": 0.00}
{"conformer": "2", "shape": "H14-S1-C2-C3 -38°; C6-C7-C8-C9 28°", "relative_energy_kcal_per_mol": 0.99}
{"conformer": "3", "shape": "H14-S1-C2-C3 -70°; C6-C7-C8-C9 -101°", "relative_energy_kcal_per_mol": 2.14}
{"conformer": "4", "shape": "H14-S1-C2-C3 75°; C6-C7-C8-C9 -90°", "relative_energy_kcal_per_mol": 3.05}

## S[C@H]1C=CCC[C@@H]1c1ccccc1

{"conformer": "1", "shape": "H14-S1-C2-C3 177°; C6-C7-C8-C9 121°", "relative_energy_kcal_per_mol": 0.00}
{"conformer": "2", "shape": "H14-S1-C2-C3 -48°; C6-C7-C8-C9 81°", "relative_energy_kcal_per_mol": 0.79}
{"conformer": "3", "shape": "H14-S1-C2-C3 163°; C6-C7-C8-C9 80°", "relative_energy_kcal_per_mol": 1.03}
{"conformer": "4", "shape": "H14-S1-C2-C3 53°; C6-C7-C8-C9 -60°", "relative_energy_kcal_per_mol": 1.37}
{"conformer": "5", "shape": "H14-S1-C2-C3 38°; C6-C7-C8-C9 -94°", "relative_energy_kcal_per_mol": 1.96}

## Cc1ccc([C@H]2CCC=C[C@H]2CN)cc1

{"conformer": "1", "shape": "C4-C5-C6-C7 -37°; C10-C11-C12-N13 62°; C11-C12-N13-H31 -178°", "relative_energy_kcal_per_mol": 0.00}
{"conformer": "2", "shape": "C4-C5-C6-C7 156°; C10-C11-C12-N13 -152°; C11-C12-N13-H31 -59°", "relative_energy_kcal_per_mol": 0.55}
{"conformer": "3", "shape": "C4-C5-C6-C7 -81°; C10-C11-C12-N13 -178°; C11-C12-N13-H31 51°", "relative_energy_kcal_per_mol": 0.63}
{"conformer": "4", "shape": "C4-C5-C6-C7 157°; C10-C11-C12-N13 -56°; C11-C12-N13-H31 60°", "relative_energy_kcal_per_mol": 0.92}
{"conformer": "5", "shape": "C4-C5-C6-C7 159°; C10-C11-C12-N13 -61°; C11-C12-N13-H31 173°", "relative_energy_kcal_per_mol": 1.24}

## COC(=O)[C@H](N)[P@@](C)c1cc(C=O)on1

{"conformer": "1", "shape": "C1-O2-C3-O4 2°; O2-C3-C5-N6 -140°; C3-C5-N6-H20 -49°; C3-C5-P7-C8 -152°; C5-P7-C9-C10 82°", "relative_energy_kcal_per_mol": 0.00}
{"conformer": "2", "shape": "C1-O2-C3-O4 4°; O2-C3-C5-N6 -171°; C3-C5-N6-H20 155°; C3-C5-P7-C8 -63°; C5-P7-C9-C10 71°", "relative_energy_kcal_per_mol": 0.21}
{"conformer": "3", "shape": "C1-O2-C3-O4 -3°; O2-C3-C5-N6 32°; C3-C5-N6-H20 -171°; C3-C5-P7-C8 -53°; C5-P7-C9-C10 84°", "relative_energy_kcal_per_mol": 0.43}
{"conformer": "4", "shape": "C1-O2-C3-O4 -1°; O2-C3-C5-N6 173°; C3-C5-N6-H20 26°; C3-C5-P7-C8 67°; C5-P7-C9-C10 64°", "relative_energy_kcal_per_mol": 1.59}
{"conformer": "5", "shape": "C1-O2-C3-O4 -1°; O2-C3-C5-N6 -46°; C3-C5-N6-H20 165°; C3-C5-P7-C8 73°; C5-P7-C9-C10 -161°; hydrogen bond N6-H···N15 2.28 Å", "relative_energy_kcal_per_mol": 1.63}

## FC(F)[C@]12CCN(Cc3ccc4ccccc4n3)C[C@H]1CCCO2

{"conformer": "1", "shape": "F1-C2-C4-C5 178°; C6-N7-C8-C9 -68°; N7-C8-C9-C10 -48°; C2 on C4 equatorial; O24 on C4 axial; C8 on N7 equatorial; C21 on C20 equatorial; C2 on C4 axial; C5 on C4 equatorial; C19 on C20 axial", "relative_energy_kcal_per_mol": 0.00}
{"conformer": "2", "shape": "F1-C2-C4-C5 60°; C6-N7-C8-C9 69°; N7-C8-C9-C10 48°", "relative_energy_kcal_per_mol": 1.75}
{"conformer": "3", "shape": "F1-C2-C4-C5 63°; C6-N7-C8-C9 -72°; N7-C8-C9-C10 174°; C2 on C4 equatorial; O24 on C4 axial; C8 on N7 equatorial; C21 on C20 equatorial; C2 on C4 axial; C5 on C4 equatorial; C19 on C20 axial", "relative_energy_kcal_per_mol": 2.35}
{"conformer": "4", "shape": "F1-C2-C4-C5 -176°; C6-N7-C8-C9 68°; N7-C8-C9-C10 52°", "relative_energy_kcal_per_mol": 2.77}
{"conformer": "5", "shape": "F1-C2-C4-C5 -177°; C6-N7-C8-C9 -66°; N7-C8-C9-C10 -94°", "relative_energy_kcal_per_mol": 4.32}

## FC(F)[C@]12CCN(Cc3ccc4ccccc4n3)C[C@@H]1CCCO2

{"conformer": "1", "shape": "F1-C2-C4-C5 -66°; C6-N7-C8-C9 169°; N7-C8-C9-C10 -51°; C2 on C4 axial; O24 on C4 equatorial; C8 on N7 equatorial; C21 on C20 equatorial; C2 on C4 axial; C5 on C4 equatorial; C19 on C20 equatorial", "relative_energy_kcal_per_mol": 0.00}
{"conformer": "2", "shape": "F1-C2-C4-C5 -67°; C6-N7-C8-C9 68°; N7-C8-C9-C10 48°; C2 on C4 axial; O24 on C4 equatorial; C8 on N7 equatorial; C21 on C20 equatorial; C2 on C4 axial; C5 on C4 equatorial; C19 on C20 equatorial", "relative_energy_kcal_per_mol": 0.06}
{"conformer": "3", "shape": "F1-C2-C4-C5 -55°; C6-N7-C8-C9 68°; N7-C8-C9-C10 50°; C2 on C4 axial; O24 on C4 equatorial; C8 on N7 equatorial; C21 on C20 equatorial; C2 on C4 axial; C5 on C4 equatorial; C19 on C20 equatorial", "relative_energy_kcal_per_mol": 0.56}
{"conformer": "4", "shape": "F1-C2-C4-C5 173°; C6-N7-C8-C9 167°; N7-C8-C9-C10 -49°; C2 on C4 axial; O24 on C4 equatorial; C8 on N7 equatorial; C21 on C20 equatorial; C2 on C4 axial; C5 on C4 equatorial; C19 on C20 equatorial", "relative_energy_kcal_per_mol": 0.69}
{"conformer": "5", "shape": "F1-C2-C4-C5 66°; C6-N7-C8-C9 -64°; N7-C8-C9-C10 -90°; C2 on C4 axial; O24 on C4 equatorial; C8 on N7 equatorial; C21 on C20 equatorial; C2 on C4 axial; C5 on C4 equatorial; C19 on C20 equatorial", "relative_energy_kcal_per_mol": 2.12}